Reaction enthalpies from bond strengths (computed, gas phase, 298.15 K, bond dissociation enthalpies in kJ/mol, ±3 kJ/mol)

CS(=O)(=O)CC(CCCl)Cc1ccccc1 + ClCl → Cl + CS(=O)(=O)CC(CCCl)Cc1ccccc1Cl; broken H-C in CS(=O)(=O)CC(CCCl)Cc1ccccc1 471.9, Cl-Cl in ClCl 242.0; formed H-Cl in Cl 431.1, C-Cl in CS(=O)(=O)CC(CCCl)Cc1ccccc1Cl 410.2; ΔH 713.9 - 841.3 = -127.4 kJ/mol